## Conformers of Cc1cc(C(=O)O)no1, computed (isolated molecules, atoms numbered as in the SMILES, hydrogens last, from a machine-learned potential, ±0.4 kJ/mol)

conformer  shape                                                             energy above the lowest (kJ/mol)
1          C3-C4-C5-O6 -1°; C4-C5-O7-H14 0°; hydrogen bond O7-H···N8 2.12 Å  0.00
2          C3-C4-C5-O6 -1°; C4-C5-O7-H14 -180°                               2.73
3          C3-C4-C5-O6 -180°; C4-C5-O7-H14 180°                              7.90